Geometry (calculated, isolated molecules, Å, at the energy minimum)

C[S@@](=O)C/C=C\C(N)=O, C5H9NO2S

18
C[S@@](=O)C/C=C\C(N)=O
C 0.2147 2.4563 -1.4081
S -0.3593 0.7704 -1.6165
O 0.8618 -0.0686 -1.7734
C -0.9195 0.5440 0.1001
C -1.4255 -0.8483 0.2809
C -0.7609 -1.8646 0.8393
C 0.5935 -1.8326 1.4714
N 1.5676 -1.1715 0.8025
O 0.7682 -2.3834 2.5459
H -0.6313 3.1004 -1.1748
H 0.6616 2.7552 -2.3524
H 0.9594 2.4784 -0.6148
H -0.0674 0.7687 0.7405
H -1.7125 1.2763 0.2594
H -2.4302 -1.0358 -0.0781
H -1.2605 -2.8165 0.9564
H 1.4462 -0.8865 -0.1632
H 2.4942 -1.2421 1.1847

Rotational constants (GHz): 2.896, 0.789, 0.716

C[S@@](=O)C/C=C/C1CC1, C7H12OS

21
C[S@@](=O)C/C=C/C1CC1
C -0.1478 0.3247 2.6384
S -0.8978 -1.3008 2.5140
O -2.2736 -1.0950 1.9995
C 0.1014 -1.9088 1.1129
C -0.0974 -1.1077 -0.1244
C 0.8824 -0.4253 -0.7215
C 0.7296 0.4239 -1.9233
C 0.4033 1.8900 -1.7548
C -0.6088 0.9494 -2.3465
H -0.2833 0.8514 1.6963
H 0.9091 0.2194 2.8798
H -0.6657 0.8407 3.4425
H -0.2438 -2.9362 0.9884
H 1.1414 -1.9237 1.4428
H -1.1052 -1.0831 -0.5188
H 1.8847 -0.4797 -0.3041
H 1.4275 0.2055 -2.7212
H 0.8918 2.5976 -2.4068
H 0.2243 2.2371 -0.7480
H -1.4662 0.7004 -1.7405
H -0.8059 1.0203 -3.4046

Rotational constants (GHz): 2.740, 0.664, 0.648

C[S@@](=O)C/C=C\C1CC1, C7H12OS

21
C[S@@](=O)C/C=C\C1CC1
C -0.4127 -0.1002 -2.3618
S -1.6022 1.2245 -2.1391
O -2.9426 0.5933 -2.1092
C -1.1631 1.6308 -0.4122
C -1.4266 0.5030 0.5227
C -0.4954 -0.2580 1.1092
C 0.9649 -0.1391 0.9756
C 1.8348 -0.5936 2.1220
C 1.7762 -1.4116 0.8710
H -0.5751 -0.8591 -1.5990
H 0.5960 0.3070 -2.3028
H -0.5930 -0.5090 -3.3526
H -1.7957 2.4892 -0.1863
H -0.1250 1.9613 -0.4277
H -2.4689 0.2736 0.6954
H -0.8355 -1.0629 1.7538
H 1.3382 0.7002 0.4072
H 1.3300 -0.9728 2.9978
H 2.7330 -0.0300 2.3200
H 2.6332 -1.4043 0.2154
H 1.2297 -2.3424 0.9006

Rotational constants (GHz): 3.151, 0.683, 0.628

C[S@@](=O)C/C=C\CN, C5H11NOS

19
C[S@@](=O)C/C=C\CN
C 1.6918 2.0373 0.1231
S 0.0107 1.8599 0.7234
O -0.8334 1.6484 -0.4795
C 0.2099 0.2362 1.5414
C 0.7828 -0.8196 0.6580
C 0.0971 -1.5512 -0.2267
C -1.3724 -1.4859 -0.5017
N -1.5726 -0.9693 -1.8552
H 1.8999 1.2273 -0.5722
H 1.7350 2.9940 -0.3905
H 2.3846 2.0317 0.9633
H -0.7987 0.0087 1.8823
H 0.8303 0.4260 2.4183
H 1.8551 -0.9597 0.7164
H 0.6490 -2.2468 -0.8481
H -1.7778 -2.4989 -0.4629
H -1.8822 -0.8958 0.2650
H -2.5443 -1.0654 -2.1178
H -1.3649 0.0233 -1.8365

Rotational constants (GHz): 2.661, 1.201, 1.005

C[S@@](=O)C/C=C\Cl, C4H7ClOS

14
C[S@@](=O)C/C=C\Cl
C 0.6580 1.6709 -0.3172
S -0.7177 1.4221 0.8067
O -1.9564 1.5352 0.0017
C -0.4454 -0.3585 1.1039
C -0.6046 -1.1586 -0.1361
C 0.3657 -1.8127 -0.7695
Cl 2.0067 -1.8521 -0.2268
H 0.6089 2.7099 -0.6322
H 1.5925 1.4787 0.2077
H 0.5468 1.0101 -1.1741
H 0.5394 -0.4675 1.5559
H -1.2083 -0.6175 1.8374
H -1.5893 -1.1846 -0.5831
H 0.2037 -2.3755 -1.6745

Rotational constants (GHz): 3.826, 0.952, 0.869

CS/C=C\CBr, C4H7BrS

13
CS/C=C\CBr
C 1.4793 -1.9895 0.6804
S -0.1630 -1.3354 0.3314
C 0.2840 0.0286 -0.6673
C -0.4383 1.1479 -0.7946
C -1.6873 1.4243 -0.0478
Br -1.4975 3.0791 0.9858
H 2.0042 -2.2091 -0.2464
H 1.3357 -2.9141 1.2333
H 2.0536 -1.2932 1.2846
H 1.1881 -0.0999 -1.2499
H -0.0990 1.9085 -1.4856
H -2.5375 1.6033 -0.6980
H -1.9223 0.6494 0.6741

Rotational constants (GHz): 5.530, 0.600, 0.585